**Electron affinities of radicals (calculated, isolated molecules, 298.15 K, from a machine-learned potential, ±2 kJ/mol)**

| radical | anion | electron affinity (kJ/mol) |
| --- | --- | --- |
| [O]Cc1nc2ccc(F)cc2[nH]1 | [O-]Cc1nc2ccc(F)cc2[nH]1 | 277 |
| OCC1=Nc2ccc(F)cc2[N]1 | OCc1nc2ccc(F)cc2[n-]1 | 352 |
| [O]Cc1nc2ccc(O)cc2[nH]1 | [O-]Cc1nc2ccc(O)cc2[nH]1 | 266 |
| [O]c1ccc2nc(CO)[nH]c2c1 | [O-]c1ccc2nc(CO)[nH]c2c1 | 216 |
| OCC1=Nc2ccc(O)cc2[N]1 | OCc1nc2ccc(O)cc2[n-]1 | 309 |
| [O]Cc1nc2ccccc2[nH]1 | [O-]Cc1nc2ccccc2[nH]1 | 267 |
| OCC1=Nc2ccccc2[N]1 | OCc1nc2ccccc2[n-]1 | 324 |
| [O]c1ccc2nc(Br)[nH]c2c1 | [O-]c1ccc2nc(Br)[nH]c2c1 | 232 |
| Oc1ccc2c(c1)[N]C(Br)=N2 | Oc1ccc2nc(Br)[n-]c2c1 | 316 |
| [O]c1ccc2nc(Cc3ccccc3)[nH]c2c1 | [O-]c1ccc2nc(Cc3ccccc3)[nH]c2c1 | 206 |
| Oc1ccc2c(c1)[N]C(Cc1ccccc1)=N2 | Oc1ccc2nc(Cc3ccccc3)[n-]c2c1 | 289 |
| [O]c1ccc2nc(Cl)[nH]c2c1 | [O-]c1ccc2nc(Cl)[nH]c2c1 | 230 |
| Oc1ccc2c(c1)[N]C(Cl)=N2 | Oc1ccc2nc(Cl)[n-]c2c1 | 312 |
| [O]c1ccc2nc(F)[nH]c2c1 | [O-]c1ccc2nc(F)[nH]c2c1 | 222 |
| Oc1ccc2c(c1)[N]C(F)=N2 | Oc1ccc2nc(F)[n-]c2c1 | 304 |
| [O]c1ccc2nc(O)[nH]c2c1 | [O-]c1ccc2nc(O)[nH]c2c1 | 198 |
| [O]c1nc2ccc(O)cc2[nH]1 | [O-]c1nc2ccc(O)cc2[nH]1 | 245 |
| OC1=Nc2ccc(O)cc2[N]1 | Oc1ccc2nc(O)[n-]c2c1 | 272 |
| [O]c1ccc2nc(S)[nH]c2c1 | [O-]c1ccc2nc(S)[nH]c2c1 | 220 |
| Oc1ccc2nc([S])[nH]c2c1 | Oc1ccc2nc([S-])[nH]c2c1 | 265 |
| Oc1ccc2c(c1)[N]C(S)=N2 | Oc1ccc2nc(S)[n-]c2c1 | 287 |
| [O]c1ccc2nc[nH]c2c1 | [O-]c1ccc2nc[nH]c2c1 | 211 |
| Oc1ccc2c(c1)[N]C=N2 | Oc1ccc2nc[n-]c2c1 | 286 |
| [O]c1nc2ccc(C(F)(F)F)cc2[nH]1 | [O-]c1nc2ccc(C(F)(F)F)cc2[nH]1 | 308 |
| OC1=Nc2ccc(C(F)(F)F)cc2[N]1 | Oc1nc2ccc(C(F)(F)F)cc2[n-]1 | 337 |
| [O]c1nc2ccc(C3CC3)cc2[nH]1 | [O-]c1nc2ccc(C3CC3)cc2[nH]1 | 251 |
| OC1=Nc2ccc(C3CC3)cc2[N]1 | Oc1nc2ccc(C3CC3)cc2[n-]1 | 280 |